**Calculated effects of one substituent (isolated molecules, 298.15 K, ±0.5 kcal/mol)**

Bond dissociation enthalpy

substituent,molecule,product,bond dissociation enthalpy (kcal/mol)
amino,NCC(N)CN,N[CH]C(N)CN + [H],91.5
cyano,N#CC(CN)CN,N#CC([CH]N)CN + [H],91.7
aminomethyl,NCC(CN)CN,N[CH]C(CN)CN + [H],91.8
H,NCCCN,N[CH]CCN + [H],92.3
ethynyl,C#CC(CN)CN,C#CC([CH]N)CN + [H],93.6

substituent,molecule,product,bond dissociation enthalpy (kcal/mol)
isopropyl,CC(C)c1cccc(Cl)c1,CC(C)c1[c]c(Cl)ccc1 + [H],113.7
methyl,Cc1cccc(Cl)c1,Cc1[c]c(Cl)ccc1 + [H],114.2
methoxy,COc1cccc(Cl)c1,COc1[c]c(Cl)ccc1 + [H],114.4
trifluoromethyl,FC(F)(F)c1cccc(Cl)c1,FC(F)(F)c1[c]c(Cl)ccc1 + [H],116.0
methylsulfonyl,CS(=O)(=O)c1cccc(Cl)c1,CS(=O)(=O)c1[c]c(Cl)ccc1 + [H],116.1

Oxidation of the C(=O)-H group with hydrogen peroxide with OO

substituent,molecule,product,reaction enthalpy (kcal/mol)
methoxy,COC(CC=O)CCCO,COC(CCCO)CC(=O)O + O,-90.2
methoxymethyl,COCC(CC=O)CCCO,COCC(CCCO)CC(=O)O + O,-89.9
H,O=CCCCCCO,O=C(O)CCCCCO + O,-88.9
trimethylsilyl,C[Si](C)(C)C(CC=O)CCCO,C[Si](C)(C)C(CCCO)CC(=O)O + O,-87.7
cyanomethyl,N#CCC(CC=O)CCCO,N#CCC(CCCO)CC(=O)O + O,-87.3